# Computed heats of reaction (gas phase, 298.15 K, from a machine-learned potential, ±3 kJ/mol)

{"reaction": "CSC1CCN(C)C1 + chlorine, ClCl -> CSC1CC(Cl)N(C)C1 + hydrogen chloride, Cl", "type": "chlorination of a saturated carbon", "delta_h_kj_per_mol": -154}
{"reaction": "CSC1CCN(CN)C1 + chlorine, ClCl -> CSC1CCN(CN)C1Cl + hydrogen chloride, Cl", "type": "chlorination of a saturated carbon", "delta_h_kj_per_mol": -150}
{"reaction": "CSC1CCN(CO)C1 + chlorine, ClCl -> CSC1CCN(C(O)Cl)C1 + hydrogen chloride, Cl", "type": "chlorination of a saturated carbon", "delta_h_kj_per_mol": -143}
{"reaction": "CSC1CCN(F)C1 + chlorine, ClCl -> CSC1CN(F)CC1Cl + hydrogen chloride, Cl", "type": "chlorination of a saturated carbon", "delta_h_kj_per_mol": -119}
{"reaction": "CSC1CCN(N)C1 + hydrogen peroxide, OO -> CS(=O)C1CCN(N)C1 + water, O", "type": "oxidation of the sulfur atom with hydrogen peroxide", "delta_h_kj_per_mol": -226}
{"reaction": "CSC1CCN(SC)C1 + hydrogen peroxide, OO -> CSN1CCC(S(C)=O)C1 + water, O", "type": "oxidation of the sulfur atom with hydrogen peroxide", "delta_h_kj_per_mol": -225}
{"reaction": "CSN1CCC(C)C1 + chlorine, ClCl -> CSN1CC(C)CC1Cl + hydrogen chloride, Cl", "type": "chlorination of a saturated carbon", "delta_h_kj_per_mol": -152}
{"reaction": "CSN1CCC(C=O)C1 + chlorine, ClCl -> CSN1CCC(C=O)C1Cl + hydrogen chloride, Cl", "type": "chlorination of a saturated carbon", "delta_h_kj_per_mol": -143}